# Vibrations, computed (gas phase, harmonic)

## C1CC[C@]2(CCc3nn[nH]n3)C[C@H]2NC1, C10H17N5

Frequencies (harmonic, cm-1): 19, 38, 59, 92, 155, 191, 220, 246, 307, 326, 351, 365, 400, 421, 447, 475, 536, 569, 581, 727, 730, 739, 749, 778, 785, 802, 847, 881, 895, 916, 930, 958, 996, 1009, 1033, 1044, 1051, 1056, 1065, 1070, 1091, 1093, 1131, 1144, 1151, 1182, 1185, 1237, 1242, 1258, 1268, 1285, 1298, 1310, 1331, 1352, 1372, 1378, 1382, 1389, 1392, 1399, 1449, 1458, 1478, 1488, 1490, 1493, 1500, 1508, 1514, 1524, 1553, 3022, 3025, 3030, 3034, 3052, 3061, 3064, 3067, 3076, 3081, 3090, 3099, 3122, 3130, 3222, 3532, 3668
Zero-point energy: 7.598 eV
Entropy at 298.15 K (vibrations below 60 cm^-1 counted as 60): 475.8 J/(mol K)
Rotational constants (GHz): 1.207, 0.308, 0.297

## C1CC[C@]2(CCc3nn[nH]n3)C[C@@H]2NC1, C10H17N5

Frequencies (harmonic, cm-1): 22, 42, 61, 98, 138, 187, 217, 250, 310, 318, 338, 360, 373, 415, 442, 495, 516, 581, 594, 668, 680, 716, 734, 759, 807, 826, 853, 893, 895, 905, 945, 966, 981, 1001, 1021, 1033, 1037, 1062, 1067, 1087, 1104, 1121, 1132, 1138, 1162, 1184, 1206, 1214, 1254, 1258, 1262, 1281, 1293, 1325, 1334, 1360, 1363, 1377, 1386, 1395, 1401, 1407, 1419, 1476, 1480, 1482, 1491, 1492, 1494, 1498, 1503, 1517, 1556, 3004, 3020, 3027, 3029, 3032, 3055, 3064, 3067, 3072, 3074, 3076, 3119, 3123, 3126, 3218, 3552, 3666
Zero-point energy: 7.587 eV
Entropy at 298.15 K (vibrations below 60 cm^-1 counted as 60): 476.2 J/(mol K)
Rotational constants (GHz): 1.450, 0.337, 0.317